Calculated enthalpies of isomers (gas phase, 298.15 K)

C9H12NOP (±0.01 eV):

isomer: enthalpy above the lowest of these (eV)
CP(C)/C=C/C=N/c1ccco1: 0.000
CP(C)/C=C\C=N/c1ccco1: 0.262
CP(C)/C=C/C=N\c1ccco1: 0.162
CP(C)/C=C\C=N\c1ccco1: 0.063

C10H12N2S (±0.02 eV):

CSc1cc2cccc(CN)c2[nH]1: 0.000
CN(C)c1ccc(-c2cccs2)[nH]1: 0.918

C11H9F3N4O2 (±0.013 eV):

O/N=C\c1cc(COc2[nH]c(F)cc2C(F)F)ncn1: 0.111
O/N=C/c1cc(COc2[nH]c(F)cc2C(F)F)ncn1: 0.000

C12H13ClO (±0.01 eV):

O=C(/C=C\CCl)CCc1ccccc1: 0.057
O=C(/C=C/CCl)CCc1ccccc1: 0.000

C10H19N5S (±0.03 eV):

NC[C@H]1CCCCC[C@H]1NCc1nnns1: 0.000
C=CN(c1nnns1)[C@](C)(CN)CC(C)C: 0.560

C10H15NS (±0.02 eV):

CSc1ccc(C(C)(C)C)nc1: 0.126
CSc1ccnc(C(C)(C)C)c1: 0.020
CSc1cccnc1C(C)(C)C: 0.313
CSc1cc(C(C)(C)C)ccn1: 0.000

C9H18Si (±0.02 eV):

C/C(=C\C1CC1)[Si](C)(C)C: 0.388
C=CC/C(C)=C\[Si](C)(C)C: 0.113
C=CC/C=C(\C)[Si](C)(C)C: 0.195
C=C(C)/C=C(\C)[Si](C)(C)C: 0.000

C12H23NO (±0.01 eV):

CC[C@H]1C[C@](C)(NC)[C@]2(OC)CC[C@@H]12: 0.972
CC[C@H]1C[C@](C)(NC)[C@]2(OC)CC[C@H]12: 0.023
CC[C@H]1C[C@@](C)(NC)[C@]2(OC)CC[C@@H]12: 0.946
CC[C@H]1C[C@@](C)(NC)[C@]2(OC)CC[C@H]12: 0.000